## Dissociation curves of OB(O)N1CC1 and CC(C)=O, H···O (calculated, gas phase, molecules kept rigid in the shapes that they have in contact, zero with the same shapes far apart, ±0.1 kcal/mol)

distance (Å): energy (kcal/mol)
1.45: -1.5
1.65: -6.1
1.85: -7.0
2.05: -6.6
2.25: -5.6
2.55: -4.1
2.85: -2.9
3.35: -1.6
3.85: -0.9
4.85: -0.3
5.85: -0.1
7.85: 0.0